**Proton affinities (computed, gas phase, 298.15 K, from a machine-learned potential, ±0.02 eV)**

**COC(=O)c1nc(N)cc(C#N)n1**

ion formed: atom, proton affinity (eV)
- COC(=O)c1nc(N)cc(C#N)[nH+]1: N, 9.524
- COC(=O)c1nc(C#N)cc(N)[nH+]1: N, 9.284
- COC(=[OH+])c1nc(N)cc(C#N)n1: O, 9.000
- C[OH+]C(=O)c1nc(N)cc(C#N)n1: O, 8.283
- COC(=O)c1nc(N)cc(C#[NH+])n1: N, 8.163
- COC(=O)c1nc([NH3+])cc(C#N)n1: N, 8.126

**CC(C)CN=CCCN**

- CC(C)C[NH+]=CCCN: N, 10.285
- CC(C)CN=CCC[NH3+]: N, 10.108

**CN(C)c1cc2cccc(F)c2[nH]1**

- C[NH+](C)c1cc2cccc(F)c2[nH]1: N, 9.349